Binding of pairs of molecules (computed, isolated molecules, best geometry found, against the relaxed molecules far apart, ±0.1 kcal/mol):

pair	energy gained on contact (kcal/mol)	closest contact
C/C=C/O with hydrogen chloride, Cl	4.3	O···H 1.90 Å
CS/C=N/O with fluoroform, FC(F)F	4.4	H···F 2.16 Å
methanol, CO with methanethiol, CS	4.6	H···H 2.39 Å
FCN=C=S with thiophene, c1ccsc1	5.0	H···C 2.76 Å
C[C@@H](C=O)CN with hydrogen cyanide, C#N	5.0	N···H 2.08 Å
C/N=C(/[SiH3])CO with chloroform, ClC(Cl)Cl	5.4	N···H 2.19 Å
O=[N+]([O-])/C=C/Br with methanol, CO	6.0	H···O 2.07 Å
O=C(O)C=S with thiophene, c1ccsc1	6.3	O···H 2.98 Å
Nc1cc[nH]n1 with formaldehyde, C=O	7.5	H···O 1.98 Å
ammonia, N with c1cnc[nH]1	7.7	N···H 2.01 Å
N/C=C/CN with ethanol, CCO	8.2	N···H 1.93 Å
C[C@@H]1CO1 with formamide, NC=O	9.1	O···H 1.91 Å

12
C/C=C/O and Cl, energy gained on contact 4.3 kcal/mol
C -1.11 -1.06 -1.21
C -0.28 -0.51 -0.09
C 0.80 0.22 -0.30
O 1.54 0.72 0.76
H -0.69 -0.79 -2.18
H -1.17 -2.15 -1.15
H -2.13 -0.68 -1.17
H -0.59 -0.71 0.93
H 1.17 0.47 -1.29
H 2.27 1.24 0.42
Cl -0.30 1.86 3.10
H 0.49 1.41 2.18

15
CS/C=N/O and FC(F)F, energy gained on contact 4.4 kcal/mol
C -0.60 -2.09 -0.12
S -1.95 -1.61 -1.20
C -1.69 0.09 -1.31
N -0.73 0.69 -0.71
O -0.77 2.07 -0.98
H 0.36 -1.87 -0.59
H -0.70 -3.16 0.04
H -0.67 -1.56 0.83
H -2.40 0.64 -1.91
H -0.04 2.40 -0.46
F 1.41 0.65 2.49
C 1.81 0.83 1.24
F 1.59 2.12 0.92
F 3.12 0.61 1.18
H 1.26 0.19 0.56

12
CO and CS, energy gained on contact 4.6 kcal/mol
C -0.88 -1.81 -1.36
O -0.57 -0.51 -0.87
H -1.66 -1.69 -2.10
H -0.01 -2.28 -1.83
H -1.25 -2.46 -0.57
H 0.14 -0.59 -0.22
C 0.28 1.78 1.29
S 1.60 0.54 1.41
H 0.68 2.78 1.44
H -0.42 1.55 2.08
H -0.23 1.70 0.33
H 2.33 0.99 0.39